# Acidities (calculated, isolated molecules, 298.15 K, ±0.5 kcal/mol)

## OC(S)c1ccno1

ion formed: atom | deprotonation enthalpy (kcal/mol)
OC([S-])c1ccno1: S | 334.4

## COC(=O)C1CCC(C(N)=O)C1

COC(=O)C1CCC(C([NH-])=O)C1: N | 358.2
COC(=O)[C-]1CCC(C(N)=O)C1: C | 362.1
COC(=O)C1CC[C-](C(N)=O)C1: C | 373.7

## CC(=O)Oc1cccc(CCC(F)(F)F)c1

[CH2-]C(=O)Oc1cccc(CCC(F)(F)F)c1: C | 358.0